## Enthalpies of isomers, calculated (isolated molecules, 298.15 K)

### C7H14O2S (±0.2 kcal/mol)

isomer	ΔH relative to the lowest isomer listed (kcal/mol)
CC(C)C/C=C/S(C)(=O)=O	0.0
CC(C)C/C=C\S(C)(=O)=O	2.4

### C10H10O5S (±0.7 kcal/mol)

isomer	ΔH relative to the lowest isomer listed (kcal/mol)
CS(=O)(=O)c1cccc(C(=O)OCC=O)c1	30.7
CS(=O)(=O)COC(=O)c1cccc(C=O)c1	28.4
O=C(O)CCC(=O)OC(=O)Cc1cccs1	0.0
COC(=O)CC(=O)OC(=O)Cc1cccs1	12.7
CS(=O)(=O)C(=O)CC(=O)Oc1ccccc1	33.9
CC(=O)Oc1ccc(S(C)(=O)=O)cc1C=O	27.2

### C5H9NO3 (±0.19 kcal/mol)

isomer	ΔH relative to the lowest isomer listed (kcal/mol)
C/C=N/OC(=O)COC	0.0
C/C=N\OC(=O)COC	0.5

### C12H11N7OS3 (±0.3 kcal/mol)

isomer	ΔH relative to the lowest isomer listed (kcal/mol)
C#CN[C@@](N)(C(C)=O)[C@@](SC)(c1cnc(C#N)s1)c1nnns1	1.6
C#CN[C@@](N)(C(C)=O)[C@](SC)(c1cnc(C#N)s1)c1nnns1	0.0

### C15H21FN2O2 (±0.9 kcal/mol)

isomer	ΔH relative to the lowest isomer listed (kcal/mol)
CN(c1cc(F)ccc1O)[C@@H]1CNC[C@H]2CCOC[C@H]21	33.5
O=C(O[C@@H]1CC[C@@H](F)C1)[C@@H]1CCCCCc2[nH]cnc21	0.0
C=CCC(C)(C)c1ncc(CCN)c(C(=O)OC)c1F	30.1
CN(COCc1ccccc1)[C@@]1(/C=N/O)CCC[C@@H]1F	71.8

### C16H15ClS (±0.3 kcal/mol)

isomer	ΔH relative to the lowest isomer listed (kcal/mol)
Clc1ccc([C@@H]2CCC=C[C@@H]2c2cccs2)cc1	0.6
Clc1ccc([C@@H]2CCC=C[C@H]2c2cccs2)cc1	0.0

### C4H10OSSi (±0.17 kcal/mol)

isomer	ΔH relative to the lowest isomer listed (kcal/mol)
CS/C=C\[C@@H](O)[SiH3]	0.0
CS/C=C/[C@@H](O)[SiH3]	0.8

### C14H25N5O2 (±0.3 kcal/mol)

isomer	ΔH relative to the lowest isomer listed (kcal/mol)
CNCc1cc(N)c(/C=N/O)c(C)c1N(C)[C@@](C)(N)OC	0.0
CNCc1cc(N)c(/C=N\O)c(C)c1N(C)[C@@](C)(N)OC	4.9